**Conformers of O=C(O[C@H]1CC[C@H]2CCCC[C@@H]2O1)c1[nH]ncc1/N=C\C1CC1 (computed, gas phase, atoms numbered as in the SMILES, hydrogens last, ±0.1 kcal/mol)**

| conformer | shape | energy above the lowest (kcal/mol) |
| --- | --- | --- |
| 1 | O1-C2-O3-C4 -4°; C2-O3-C4-C5 150°; O1-C2-C14-N15 0°; C17-C18-N19-C20 84°; N19-C20-C21-C22 149°; O3 on C4 axial; C8 on C7 equatorial; C11 on C12 equatorial; C6 on C7 equatorial; O13 on C12 equatorial | 0.00 |
| 2 | O1-C2-O3-C4 -8°; C2-O3-C4-C5 151°; O1-C2-C14-N15 -2°; C17-C18-N19-C20 93°; N19-C20-C21-C22 -48°; O3 on C4 axial; C8 on C7 equatorial; C11 on C12 equatorial; C6 on C7 equatorial; O13 on C12 equatorial | 3.28 |
| 3 | O1-C2-O3-C4 -2°; C2-O3-C4-C5 155°; O1-C2-C14-N15 1°; C17-C18-N19-C20 108°; N19-C20-C21-C22 -141° | 5.50 |
| 4 | O1-C2-O3-C4 -14°; C2-O3-C4-C5 167°; O1-C2-C14-N15 -179°; C17-C18-N19-C20 -98°; N19-C20-C21-C22 -68°; O3 on C4 axial; C8 on C7 equatorial; C11 on C12 equatorial; C6 on C7 equatorial; O13 on C12 equatorial | 5.67 |